Conformers of CC#CCC[C@H](Cl)c1ccc(F)cc1, computed (isolated molecules, atoms numbered as in the SMILES, hydrogens last, from a machine-learned potential, ±0.1 kcal/mol)

conformer: shape | ΔE (kcal/mol)
- 1: C3-C4-C5-C6 59°; C4-C5-C6-Cl7 -177°; C5-C6-C8-C9 -109° | 0.00
- 2: C3-C4-C5-C6 59°; C4-C5-C6-Cl7 -177°; C5-C6-C8-C9 -109° | 0.00
- 3: C3-C4-C5-C6 -60°; C4-C5-C6-Cl7 -63°; C5-C6-C8-C9 66° | 0.34
- 4: C3-C4-C5-C6 -58°; C4-C5-C6-Cl7 -63°; C5-C6-C8-C9 66° | 0.35
- 5: C3-C4-C5-C6 178°; C4-C5-C6-Cl7 -177°; C5-C6-C8-C9 59° | 1.33